Computed proton affinities of NC(=O)C(O)C(=O)CO (isolated molecules, 298.15 K, machine-learned potential, ±2 kJ/mol):

| ion formed | atom | proton affinity (kJ/mol) |
| --- | --- | --- |
| NC(=[OH+])C(O)C(=O)CO | O | 865 |
| NC(=O)C(O)C(=[OH+])CO | O | 792 |